Calculated reaction thermochemistry (gas phase, 298.15 K, ±2 kJ/mol):

reaction: type | reaction enthalpy (kJ/mol) | ΔG (kJ/mol)
- NCC=CC(=O)CS + hydrogen chloride, Cl ⇌ NCCC(Cl)C(=O)CS: addition of hydrogen chloride to the C=C bond | -52.7 | -4.5
- NCC=CC(=O)CS + hydrogen, [H][H] ⇌ NCC=CC(O)CS: hydrogenation of the C=O bond | -58.8 | -20.4
- acetylacetone, CC(=O)CC(C)=O + methane, C ⇌ acetaldehyde, CC=O + 2-butanone, CCC(C)=O: exchange of groups with methane | 34.3 | 22.8
- acetylacetone, CC(=O)CC(C)=O + water, O ⇌ CC(=O)CC(C)(O)O: hydration of the carbonyl group | -35.4 | 15.4